## Geometry, computed (isolated molecules, Å, at the energy minimum)

27
C10H13N3O
C -0.36 -0.84 0.97
C 0.63 1.49 -2.85
H -1.81 -1.45 -0.46
C 0.03 -1.10 -2.33
H 1.93 -0.81 2.25
C -1.24 -1.38 2.05
H 1.89 0.89 2.73
H 1.18 -1.45 -4.11
N -1.94 -1.69 2.92
C 1.28 0.01 2.53
H 0.74 -0.26 3.45
H 1.11 -1.52 -0.04
C -0.49 1.44 1.84
N 0.37 0.33 1.43
C -0.14 1.19 -1.73
C -1.26 -0.53 -0.25
H 0.15 2.26 2.15
N 1.10 0.56 -3.69
H 0.88 2.51 -3.09
C 0.80 -0.71 -3.42
H -1.10 1.79 1.02
C -0.46 -0.13 -1.45
H -0.20 -2.15 -2.17
H -1.99 0.24 0.01
O 0.53 -1.87 0.66
H -1.14 1.18 2.68
H -0.48 2.00 -1.10

Structure: CN(C)[C@@](O)(C#N)Cc1ccncc1

30
C12H15FO2
H 2.00 2.08 -0.96
H -1.23 1.04 -2.23
H 1.13 0.90 -1.98
C 0.44 -3.14 0.07
C -2.50 2.34 -1.08
H 0.67 3.15 0.97
H -0.53 -3.02 -0.41
H -1.49 4.22 1.55
H -3.52 3.69 0.23
H 0.11 -0.56 2.35
H 1.64 -2.76 -1.69
C -2.58 3.23 -0.02
H -3.39 2.10 -1.66
H 1.13 -4.45 -1.50
C -0.22 2.93 0.39
H -0.13 -2.28 2.67
F 2.66 -3.86 -0.35
C -0.14 2.03 -0.68
O 0.77 -0.82 -0.23
H 1.83 -1.91 1.16
C 1.45 -3.56 -0.97
C 1.18 1.36 -0.99
H 0.35 -3.94 0.81
O 2.14 0.46 1.02
C 1.45 0.30 0.04
C -1.43 3.52 0.72
C 0.81 -1.86 0.78
C -1.29 1.74 -1.40
H -1.17 -1.44 1.50
C -0.15 -1.51 1.89

Structure: C[C@@H](CCF)OC(=O)Cc1ccccc1

27
C11H13NO2
C -0.16 -1.27 1.36
N 2.58 -1.47 2.00
H 1.40 1.59 -1.94
H -2.01 -0.20 1.29
H 1.69 3.20 -0.33
C 0.71 2.44 -1.83
C -1.09 0.89 -1.09
C 0.57 -2.43 1.10
H -1.37 2.83 -1.91
H 2.42 0.46 2.71
C -1.62 -1.17 1.00
O 0.78 2.97 -0.52
H -1.61 -0.61 -2.49
H -0.98 1.14 -0.05
C 1.88 -0.36 2.25
H 0.97 3.19 -2.57
C 1.91 -2.48 1.44
H -2.18 -1.95 1.51
O -2.18 -2.50 -0.89
C 0.53 -0.21 1.95
H 2.49 -3.37 1.24
H -0.83 1.62 -3.08
H 0.09 -3.28 0.64
H 0.03 0.72 2.18
C -1.81 -1.41 -0.49
C -1.50 -0.33 -1.45
C -0.72 1.97 -2.05

Structure: O=C(/C=C/CCO)Cc1ccncc1

17
C5H7ClO4
H -0.98 -1.39 0.49
O 1.06 0.73 -0.68
H 0.69 -1.79 0.86
Cl 2.27 -1.09 -3.24
H -1.66 2.69 2.35
H 0.58 0.51 -2.94
C 0.01 -0.96 0.66
H -0.23 -0.49 2.75
H -0.03 -1.02 -3.68
C -1.04 1.09 1.61
O 0.14 -1.06 -1.69
C 0.59 -0.57 -2.92
C 0.47 -0.30 -0.61
C -0.01 0.02 1.82
O -1.86 1.10 0.73
H 0.96 0.50 1.94
O -0.96 2.05 2.55

Structure: O=C(O)CCC(=O)OCCl

28
C10H14N2O2
N -0.10 -1.38 -0.97
H -2.16 -2.85 0.47
H -0.64 -2.11 2.13
O 1.40 -1.52 0.73
H 1.81 -1.63 -1.70
C -1.96 0.82 1.40
H -1.07 -1.21 -1.16
H -2.66 0.55 0.63
C -1.04 -0.04 1.85
C 0.91 -1.08 -1.97
H 2.95 0.78 -0.79
C 2.18 1.14 -1.44
C 1.90 2.49 -1.83
H 0.56 -1.43 -2.94
N -2.17 -1.86 0.64
H 0.24 3.18 -3.15
C 0.80 2.44 -2.62
C -0.94 -1.45 1.31
C 1.23 0.37 -2.04
H -0.11 1.37 3.17
H 2.43 3.38 -1.55
H -0.17 -0.29 3.79
C -0.03 0.32 2.90
H -2.96 -1.65 1.24
H 0.98 0.13 2.53
O 0.38 1.15 -2.77
C 0.24 -1.46 0.33
H -2.00 1.83 1.80

Structure: C=C(C)[C@@H](N)C(=O)NCc1ccco1